## Computed geometry (isolated molecules, Å, at the energy minimum)

### O=C1[C@H](CO)CC[C@@H]1c1ccccc1, C12H14O2

28
O=C1[C@H](CO)CC[C@@H]1c1ccccc1 C12H14O2
H 1.83 -1.87 0.38
C 1.29 0.26 0.22
H 2.77 -0.94 -0.77
O 0.33 2.12 -1.04
C -0.14 1.35 1.97
H -0.62 2.08 -2.90
C -1.73 0.13 3.30
C 0.23 0.17 1.30
H -2.49 0.11 4.07
C 0.80 -1.38 -1.51
H -0.82 -0.60 -3.69
H -0.15 -1.75 -1.12
H -1.57 0.03 -2.22
C 1.77 -1.07 -0.36
C -1.11 1.32 2.96
O -0.80 1.41 -3.57
C 0.69 0.96 -1.01
H 1.19 -2.12 -2.20
H 0.34 2.28 1.70
C 0.57 -0.02 -2.16
H -1.85 -1.98 2.90
H -0.14 -1.94 1.16
C -0.73 0.16 -2.92
H 2.11 0.87 0.59
C -0.40 -1.02 1.65
H -1.38 2.24 3.46
H 1.40 0.21 -2.85
C -1.38 -1.04 2.64

Rotational constants (GHz): 1.228, 0.456, 0.413

### CO/N=C/C=C/C(F)(F)F, C5H6F3NO

16
CO/N=C/C=C/C(F)(F)F C5H6F3NO
H 0.32 1.16 -0.95
O 1.18 -2.22 0.83
H -0.79 -0.95 1.08
N 1.03 -1.04 0.12
H -2.32 1.02 0.62
C -0.42 0.76 -0.27
C -0.10 -0.49 0.38
F -3.03 2.57 -1.45
H 3.25 -2.12 0.78
H 2.49 -3.02 -0.56
C -1.91 2.69 -0.73
C -1.56 1.40 -0.06
F -2.13 3.65 0.17
H 2.50 -3.71 1.08
C 2.44 -2.80 0.50
F -0.95 3.12 -1.54

Rotational constants (GHz): 4.665, 0.405, 0.399